Bond dissociation enthalpies, computed (gas phase, 298.15 K, ±2 kJ/mol)

**COCC=Cc1cccc(C(F)(F)F)c1**

{"bond": "C-O", "radicals_formed": "[CH3] + [O]CC=Cc1cccc(C(F)(F)F)c1", "bond_dissociation_enthalpy_kj_per_mol": 350.7}
{"bond": "C-O", "radicals_formed": "C[O] + [CH2]C=Cc1cccc(C(F)(F)F)c1", "bond_dissociation_enthalpy_kj_per_mol": 277.4}
{"bond": "C-C", "radicals_formed": "[CH2]OC + [CH]=Cc1cccc(C(F)(F)F)c1", "bond_dissociation_enthalpy_kj_per_mol": 408.3}
{"bond": "C-C", "radicals_formed": "[CH]=CCOC + FC(F)(F)c1c[c]ccc1", "bond_dissociation_enthalpy_kj_per_mol": 492.2}
{"bond": "C-C", "radicals_formed": "COCC=Cc1c[c]ccc1 + F[C](F)F", "bond_dissociation_enthalpy_kj_per_mol": 463.2}
{"bond": "C-F", "radicals_formed": "COCC=Cc1cccc([C](F)F)c1 + [F]", "bond_dissociation_enthalpy_kj_per_mol": 501.0}
{"bond": "C-H", "radicals_formed": "[CH2]OCC=Cc1cccc(C(F)(F)F)c1 + [H]", "bond_dissociation_enthalpy_kj_per_mol": 404.5}
{"bond": "C-H", "radicals_formed": "CO[CH]C=Cc1cccc(C(F)(F)F)c1 + [H]", "bond_dissociation_enthalpy_kj_per_mol": 318.4}
{"bond": "C-H", "radicals_formed": "COC[C]=Cc1cccc(C(F)(F)F)c1 + [H]", "bond_dissociation_enthalpy_kj_per_mol": 460.4}
{"bond": "C-H", "radicals_formed": "COCC=[C]c1cccc(C(F)(F)F)c1 + [H]", "bond_dissociation_enthalpy_kj_per_mol": 436.8}
{"bond": "C-H", "radicals_formed": "COCC=Cc1[c]ccc(C(F)(F)F)c1 + [H]", "bond_dissociation_enthalpy_kj_per_mol": 470.1}
{"bond": "C-H", "radicals_formed": "COCC=Cc1c[c]cc(C(F)(F)F)c1 + [H]", "bond_dissociation_enthalpy_kj_per_mol": 473.7}
{"bond": "C-H", "radicals_formed": "COCC=Cc1cc[c]c(C(F)(F)F)c1 + [H]", "bond_dissociation_enthalpy_kj_per_mol": 478.9}
{"bond": "C-H", "radicals_formed": "COCC=Cc1[c]c(C(F)(F)F)ccc1 + [H]", "bond_dissociation_enthalpy_kj_per_mol": 474.1}

**COCC=Cc1cccc(C2CC2)c1**

{"bond": "C-O", "radicals_formed": "[CH3] + [O]CC=Cc1cccc(C2CC2)c1", "bond_dissociation_enthalpy_kj_per_mol": 351.0}
{"bond": "C-O", "radicals_formed": "C[O] + [CH2]C=Cc1cccc(C2CC2)c1", "bond_dissociation_enthalpy_kj_per_mol": 279.9}
{"bond": "C-C", "radicals_formed": "[CH2]OC + [CH]=Cc1cccc(C2CC2)c1", "bond_dissociation_enthalpy_kj_per_mol": 407.1}
{"bond": "C-C", "radicals_formed": "[CH]=CCOC + [c]1cccc(C2CC2)c1", "bond_dissociation_enthalpy_kj_per_mol": 488.5}
{"bond": "C-C", "radicals_formed": "COCC=Cc1c[c]ccc1 + [CH]1CC1", "bond_dissociation_enthalpy_kj_per_mol": 471.1}
{"bond": "C-H", "radicals_formed": "[CH2]OCC=Cc1cccc(C2CC2)c1 + [H]", "bond_dissociation_enthalpy_kj_per_mol": 402.2}
{"bond": "C-H", "radicals_formed": "CO[CH]C=Cc1cccc(C2CC2)c1 + [H]", "bond_dissociation_enthalpy_kj_per_mol": 319.9}
{"bond": "C-H", "radicals_formed": "COC[C]=Cc1cccc(C2CC2)c1 + [H]", "bond_dissociation_enthalpy_kj_per_mol": 456.8}
{"bond": "C-H", "radicals_formed": "COCC=[C]c1cccc(C2CC2)c1 + [H]", "bond_dissociation_enthalpy_kj_per_mol": 438.0}
{"bond": "C-H", "radicals_formed": "COCC=Cc1[c]ccc(C2CC2)c1 + [H]", "bond_dissociation_enthalpy_kj_per_mol": 474.1}
{"bond": "C-H", "radicals_formed": "COCC=Cc1c[c]cc(C2CC2)c1 + [H]", "bond_dissociation_enthalpy_kj_per_mol": 471.0}
{"bond": "C-H", "radicals_formed": "COCC=Cc1cc[c]c(C2CC2)c1 + [H]", "bond_dissociation_enthalpy_kj_per_mol": 471.0}
{"bond": "C-H", "radicals_formed": "COCC=Cc1cccc([C]2CC2)c1 + [H]", "bond_dissociation_enthalpy_kj_per_mol": 408.5}
{"bond": "C-H", "radicals_formed": "COCC=Cc1cccc(C2[CH]C2)c1 + [H]", "bond_dissociation_enthalpy_kj_per_mol": 455.8}
{"bond": "C-H", "radicals_formed": "COCC=Cc1[c]c(C2CC2)ccc1 + [H]", "bond_dissociation_enthalpy_kj_per_mol": 467.0}

**COCC=Cc1cccc(Cc2ccccc2)c1**

{"bond": "C-O", "radicals_formed": "[CH3] + [O]CC=Cc1cccc(Cc2ccccc2)c1", "bond_dissociation_enthalpy_kj_per_mol": 352.0}
{"bond": "C-O", "radicals_formed": "C[O] + [CH2]C=Cc1cccc(Cc2ccccc2)c1", "bond_dissociation_enthalpy_kj_per_mol": 277.0}
{"bond": "C-C", "radicals_formed": "[CH2]OC + [CH]=Cc1cccc(Cc2ccccc2)c1", "bond_dissociation_enthalpy_kj_per_mol": 409.2}
{"bond": "C-C", "radicals_formed": "[CH]=CCOC + [c]1cccc(Cc2ccccc2)c1", "bond_dissociation_enthalpy_kj_per_mol": 490.3}
{"bond": "C-C", "radicals_formed": "COCC=Cc1c[c]ccc1 + [CH2]c1ccccc1", "bond_dissociation_enthalpy_kj_per_mol": 381.0}
{"bond": "C-C", "radicals_formed": "[CH2]c1cccc(C=CCOC)c1 + [c]1ccccc1", "bond_dissociation_enthalpy_kj_per_mol": 381.4}
{"bond": "C-H", "radicals_formed": "[CH2]OCC=Cc1cccc(Cc2ccccc2)c1 + [H]", "bond_dissociation_enthalpy_kj_per_mol": 404.5}
{"bond": "C-H", "radicals_formed": "CO[CH]C=Cc1cccc(Cc2ccccc2)c1 + [H]", "bond_dissociation_enthalpy_kj_per_mol": 320.5}
{"bond": "C-H", "radicals_formed": "COC[C]=Cc1cccc(Cc2ccccc2)c1 + [H]", "bond_dissociation_enthalpy_kj_per_mol": 457.0}
{"bond": "C-H", "radicals_formed": "COCC=[C]c1cccc(Cc2ccccc2)c1 + [H]", "bond_dissociation_enthalpy_kj_per_mol": 432.7}
{"bond": "C-H", "radicals_formed": "COCC=Cc1[c]ccc(Cc2ccccc2)c1 + [H]", "bond_dissociation_enthalpy_kj_per_mol": 471.6}
{"bond": "C-H", "radicals_formed": "COCC=Cc1c[c]cc(Cc2ccccc2)c1 + [H]", "bond_dissociation_enthalpy_kj_per_mol": 470.7}
{"bond": "C-H", "radicals_formed": "COCC=Cc1cc[c]c(Cc2ccccc2)c1 + [H]", "bond_dissociation_enthalpy_kj_per_mol": 472.0}
{"bond": "C-H", "radicals_formed": "COCC=Cc1cccc([CH]c2ccccc2)c1 + [H]", "bond_dissociation_enthalpy_kj_per_mol": 349.3}
{"bond": "C-H", "radicals_formed": "COCC=Cc1cccc(Cc2[c]cccc2)c1 + [H]", "bond_dissociation_enthalpy_kj_per_mol": 471.1}
{"bond": "C-H", "radicals_formed": "COCC=Cc1cccc(Cc2c[c]ccc2)c1 + [H]", "bond_dissociation_enthalpy_kj_per_mol": 470.6}
{"bond": "C-H", "radicals_formed": "COCC=Cc1cccc(Cc2cc[c]cc2)c1 + [H]", "bond_dissociation_enthalpy_kj_per_mol": 472.4}
{"bond": "C-H", "radicals_formed": "COCC=Cc1[c]c(Cc2ccccc2)ccc1 + [H]", "bond_dissociation_enthalpy_kj_per_mol": 472.2}

**COCC=Cc1cccc(N(C)C)c1**

{"bond": "C-O", "radicals_formed": "[CH3] + CN(C)c1cccc(C=CC[O])c1", "bond_dissociation_enthalpy_kj_per_mol": 350.7}
{"bond": "C-O", "radicals_formed": "C[O] + [CH2]C=Cc1cccc(N(C)C)c1", "bond_dissociation_enthalpy_kj_per_mol": 277.5}
{"bond": "C-C", "radicals_formed": "[CH2]OC + [CH]=Cc1cccc(N(C)C)c1", "bond_dissociation_enthalpy_kj_per_mol": 406.8}
{"bond": "C-C", "radicals_formed": "[CH]=CCOC + CN(C)c1c[c]ccc1", "bond_dissociation_enthalpy_kj_per_mol": 487.7}
{"bond": "C-N", "radicals_formed": "COCC=Cc1c[c]ccc1 + C[N]C", "bond_dissociation_enthalpy_kj_per_mol": 395.4}
{"bond": "C-N", "radicals_formed": "C[N]c1cccc(C=CCOC)c1 + [CH3]", "bond_dissociation_enthalpy_kj_per_mol": 292.1}
{"bond": "C-H", "radicals_formed": "[CH2]OCC=Cc1cccc(N(C)C)c1 + [H]", "bond_dissociation_enthalpy_kj_per_mol": 402.0}
{"bond": "C-H", "radicals_formed": "CO[CH]C=Cc1cccc(N(C)C)c1 + [H]", "bond_dissociation_enthalpy_kj_per_mol": 321.1}
{"bond": "C-H", "radicals_formed": "COC[C]=Cc1cccc(N(C)C)c1 + [H]", "bond_dissociation_enthalpy_kj_per_mol": 456.3}
{"bond": "C-H", "radicals_formed": "COCC=[C]c1cccc(N(C)C)c1 + [H]", "bond_dissociation_enthalpy_kj_per_mol": 435.1}
{"bond": "C-H", "radicals_formed": "COCC=Cc1[c]ccc(N(C)C)c1 + [H]", "bond_dissociation_enthalpy_kj_per_mol": 477.0}
{"bond": "C-H", "radicals_formed": "COCC=Cc1c[c]cc(N(C)C)c1 + [H]", "bond_dissociation_enthalpy_kj_per_mol": 469.7}
{"bond": "C-H", "radicals_formed": "COCC=Cc1cc[c]c(N(C)C)c1 + [H]", "bond_dissociation_enthalpy_kj_per_mol": 466.0}
{"bond": "C-H", "radicals_formed": "[CH2]N(C)c1cccc(C=CCOC)c1 + [H]", "bond_dissociation_enthalpy_kj_per_mol": 377.0}
{"bond": "C-H", "radicals_formed": "COCC=Cc1[c]c(N(C)C)ccc1 + [H]", "bond_dissociation_enthalpy_kj_per_mol": 463.7}

**COCC=Cc1cccc(NC(C)=O)c1**

{"bond": "C-O", "radicals_formed": "[CH3] + CC(=O)Nc1cccc(C=CC[O])c1", "bond_dissociation_enthalpy_kj_per_mol": 351.5}
{"bond": "C-O", "radicals_formed": "C[O] + [CH2]C=Cc1cccc(NC(C)=O)c1", "bond_dissociation_enthalpy_kj_per_mol": 276.3}
{"bond": "C-C", "radicals_formed": "[CH2]OC + [CH]=Cc1cccc(NC(C)=O)c1", "bond_dissociation_enthalpy_kj_per_mol": 407.9}
{"bond": "C-C", "radicals_formed": "[CH]=CCOC + CC(=O)Nc1c[c]ccc1", "bond_dissociation_enthalpy_kj_per_mol": 490.2}
{"bond": "C-N", "radicals_formed": "COCC=Cc1c[c]ccc1 + CC([NH])=O", "bond_dissociation_enthalpy_kj_per_mol": 460.0}
{"bond": "C-N", "radicals_formed": "COCC=Cc1cccc([NH])c1 + C[C]=O", "bond_dissociation_enthalpy_kj_per_mol": 349.8}
{"bond": "C-C", "radicals_formed": "COCC=Cc1cccc(N[C]=O)c1 + [CH3]", "bond_dissociation_enthalpy_kj_per_mol": 366.9}
{"bond": "C-H", "radicals_formed": "[CH2]OCC=Cc1cccc(NC(C)=O)c1 + [H]", "bond_dissociation_enthalpy_kj_per_mol": 403.4}
{"bond": "C-H", "radicals_formed": "CO[CH]C=Cc1cccc(NC(C)=O)c1 + [H]", "bond_dissociation_enthalpy_kj_per_mol": 319.0}
{"bond": "C-H", "radicals_formed": "COC[C]=Cc1cccc(NC(C)=O)c1 + [H]", "bond_dissociation_enthalpy_kj_per_mol": 458.1}
{"bond": "C-H", "radicals_formed": "COCC=[C]c1cccc(NC(C)=O)c1 + [H]", "bond_dissociation_enthalpy_kj_per_mol": 437.5}
{"bond": "C-H", "radicals_formed": "COCC=Cc1[c]ccc(NC(C)=O)c1 + [H]", "bond_dissociation_enthalpy_kj_per_mol": 473.6}
{"bond": "C-H", "radicals_formed": "COCC=Cc1c[c]cc(NC(C)=O)c1 + [H]", "bond_dissociation_enthalpy_kj_per_mol": 471.8}
{"bond": "C-H", "radicals_formed": "COCC=Cc1cc[c]c(NC(C)=O)c1 + [H]", "bond_dissociation_enthalpy_kj_per_mol": 473.8}
{"bond": "N-H", "radicals_formed": "COCC=Cc1cccc([N]C(C)=O)c1 + [H]", "bond_dissociation_enthalpy_kj_per_mol": 402.6}
{"bond": "C-H", "radicals_formed": "[CH2]C(=O)Nc1cccc(C=CCOC)c1 + [H]", "bond_dissociation_enthalpy_kj_per_mol": 409.3}
{"bond": "C-H", "radicals_formed": "COCC=Cc1[c]c(NC(C)=O)ccc1 + [H]", "bond_dissociation_enthalpy_kj_per_mol": 469.2}

**COCC=Cc1cccc(O)c1**

{"bond": "C-O", "radicals_formed": "[CH3] + [O]CC=Cc1cccc(O)c1", "bond_dissociation_enthalpy_kj_per_mol": 351.2}
{"bond": "C-O", "radicals_formed": "C[O] + [CH2]C=Cc1cccc(O)c1", "bond_dissociation_enthalpy_kj_per_mol": 276.0}
{"bond": "C-C", "radicals_formed": "[CH2]OC + [CH]=Cc1cccc(O)c1", "bond_dissociation_enthalpy_kj_per_mol": 406.4}
{"bond": "C-C", "radicals_formed": "[CH]=CCOC + Oc1c[c]ccc1", "bond_dissociation_enthalpy_kj_per_mol": 488.8}
{"bond": "C-O", "radicals_formed": "COCC=Cc1c[c]ccc1 + [OH]", "bond_dissociation_enthalpy_kj_per_mol": 466.2}
{"bond": "C-H", "radicals_formed": "[CH2]OCC=Cc1cccc(O)c1 + [H]", "bond_dissociation_enthalpy_kj_per_mol": 402.4}
{"bond": "C-H", "radicals_formed": "CO[CH]C=Cc1cccc(O)c1 + [H]", "bond_dissociation_enthalpy_kj_per_mol": 319.4}
{"bond": "C-H", "radicals_formed": "COC[C]=Cc1cccc(O)c1 + [H]", "bond_dissociation_enthalpy_kj_per_mol": 456.2}
{"bond": "C-H", "radicals_formed": "COCC=[C]c1cccc(O)c1 + [H]", "bond_dissociation_enthalpy_kj_per_mol": 435.0}
{"bond": "C-H", "radicals_formed": "COCC=Cc1[c]ccc(O)c1 + [H]", "bond_dissociation_enthalpy_kj_per_mol": 474.0}
{"bond": "C-H", "radicals_formed": "COCC=Cc1c[c]cc(O)c1 + [H]", "bond_dissociation_enthalpy_kj_per_mol": 471.6}
{"bond": "C-H", "radicals_formed": "COCC=Cc1cc[c]c(O)c1 + [H]", "bond_dissociation_enthalpy_kj_per_mol": 475.3}
{"bond": "O-H", "radicals_formed": "COCC=Cc1cccc([O])c1 + [H]", "bond_dissociation_enthalpy_kj_per_mol": 365.8}
{"bond": "C-H", "radicals_formed": "COCC=Cc1[c]c(O)ccc1 + [H]", "bond_dissociation_enthalpy_kj_per_mol": 472.4}

**COCC=Cc1cccc(S)c1**

{"bond": "C-O", "radicals_formed": "[CH3] + [O]CC=Cc1cccc(S)c1", "bond_dissociation_enthalpy_kj_per_mol": 351.3}
{"bond": "C-O", "radicals_formed": "C[O] + [CH2]C=Cc1cccc(S)c1", "bond_dissociation_enthalpy_kj_per_mol": 275.9}
{"bond": "C-C", "radicals_formed": "[CH2]OC + [CH]=Cc1cccc(S)c1", "bond_dissociation_enthalpy_kj_per_mol": 406.6}
{"bond": "C-C", "radicals_formed": "[CH]=CCOC + Sc1c[c]ccc1", "bond_dissociation_enthalpy_kj_per_mol": 488.4}
{"bond": "C-S", "radicals_formed": "COCC=Cc1c[c]ccc1 + [SH]", "bond_dissociation_enthalpy_kj_per_mol": 366.5}
{"bond": "C-H", "radicals_formed": "[CH2]OCC=Cc1cccc(S)c1 + [H]", "bond_dissociation_enthalpy_kj_per_mol": 403.1}
{"bond": "C-H", "radicals_formed": "CO[CH]C=Cc1cccc(S)c1 + [H]", "bond_dissociation_enthalpy_kj_per_mol": 321.6}
{"bond": "C-H", "radicals_formed": "COC[C]=Cc1cccc(S)c1 + [H]", "bond_dissociation_enthalpy_kj_per_mol": 456.5}
{"bond": "C-H", "radicals_formed": "COCC=[C]c1cccc(S)c1 + [H]", "bond_dissociation_enthalpy_kj_per_mol": 437.2}
{"bond": "C-H", "radicals_formed": "COCC=Cc1[c]ccc(S)c1 + [H]", "bond_dissociation_enthalpy_kj_per_mol": 475.4}
{"bond": "C-H", "radicals_formed": "COCC=Cc1c[c]cc(S)c1 + [H]", "bond_dissociation_enthalpy_kj_per_mol": 471.3}
{"bond": "C-H", "radicals_formed": "COCC=Cc1cc[c]c(S)c1 + [H]", "bond_dissociation_enthalpy_kj_per_mol": 473.5}
{"bond": "S-H", "radicals_formed": "COCC=Cc1cccc([S])c1 + [H]", "bond_dissociation_enthalpy_kj_per_mol": 335.5}
{"bond": "C-H", "radicals_formed": "COCC=Cc1[c]c(S)ccc1 + [H]", "bond_dissociation_enthalpy_kj_per_mol": 469.9}

**COCC=Cc1cccc(SC)c1**

{"bond": "C-O", "radicals_formed": "[CH3] + CSc1cccc(C=CC[O])c1", "bond_dissociation_enthalpy_kj_per_mol": 350.1}
{"bond": "C-O", "radicals_formed": "C[O] + [CH2]C=Cc1cccc(SC)c1", "bond_dissociation_enthalpy_kj_per_mol": 275.0}
{"bond": "C-C", "radicals_formed": "[CH2]OC + [CH]=Cc1cccc(SC)c1", "bond_dissociation_enthalpy_kj_per_mol": 405.6}
{"bond": "C-C", "radicals_formed": "[CH]=CCOC + CSc1c[c]ccc1", "bond_dissociation_enthalpy_kj_per_mol": 487.7}
{"bond": "C-S", "radicals_formed": "COCC=Cc1c[c]ccc1 + C[S]", "bond_dissociation_enthalpy_kj_per_mol": 360.6}
{"bond": "C-S", "radicals_formed": "COCC=Cc1cccc([S])c1 + [CH3]", "bond_dissociation_enthalpy_kj_per_mol": 280.5}
{"bond": "C-H", "radicals_formed": "[CH2]OCC=Cc1cccc(SC)c1 + [H]", "bond_dissociation_enthalpy_kj_per_mol": 403.4}
{"bond": "C-H", "radicals_formed": "CO[CH]C=Cc1cccc(SC)c1 + [H]", "bond_dissociation_enthalpy_kj_per_mol": 318.2}
{"bond": "C-H", "radicals_formed": "COC[C]=Cc1cccc(SC)c1 + [H]", "bond_dissociation_enthalpy_kj_per_mol": 456.5}
{"bond": "C-H", "radicals_formed": "COCC=[C]c1cccc(SC)c1 + [H]", "bond_dissociation_enthalpy_kj_per_mol": 435.8}
{"bond": "C-H", "radicals_formed": "COCC=Cc1[c]ccc(SC)c1 + [H]", "bond_dissociation_enthalpy_kj_per_mol": 470.9}
{"bond": "C-H", "radicals_formed": "COCC=Cc1c[c]cc(SC)c1 + [H]", "bond_dissociation_enthalpy_kj_per_mol": 470.1}
{"bond": "C-H", "radicals_formed": "COCC=Cc1cc[c]c(SC)c1 + [H]", "bond_dissociation_enthalpy_kj_per_mol": 474.9}
{"bond": "C-H", "radicals_formed": "[CH2]Sc1cccc(C=CCOC)c1 + [H]", "bond_dissociation_enthalpy_kj_per_mol": 391.8}
{"bond": "C-H", "radicals_formed": "COCC=Cc1[c]c(SC)ccc1 + [H]", "bond_dissociation_enthalpy_kj_per_mol": 465.7}